Calculated reaction energies (gas phase, 298.15 K, ±2 to 4 kJ/mol)

{"reaction": "CN(C)C(N)C(=O)NCBr + ClCl → CN(C)C(N)(Cl)C(=O)NCBr + Cl", "type": "chlorination of a saturated carbon", "delta_h_kj_per_mol": -127}
{"reaction": "CN(C)C(N)C(=O)NCBr + O → CN(C)C(N)C(=O)O + NCBr", "type": "hydrolysis of the C(=O)-N bond", "delta_h_kj_per_mol": 29}
{"reaction": "C#CC(O)C(=O)CCc1ccccc1 + NO → C#CC(O)C(CCc1ccccc1)=NO + O", "type": "oxime formation", "delta_h_kj_per_mol": -41}
{"reaction": "C#CC(O)C(=O)CCc1ccccc1 + O[N+](=O)[O-] → C#CC(O)C(=O)CCc1ccccc1[N+](=O)[O-] + O", "type": "nitration of the aromatic ring with nitric acid", "delta_h_kj_per_mol": -119}
{"reaction": "CSCC=Cc1ccccc1 + O → CSCC(O)Cc1ccccc1", "type": "addition of water to the C=C bond", "delta_h_kj_per_mol": -40}
{"reaction": "CSCC=Cc1ccccc1 + OO → CS(=O)CC=Cc1ccccc1 + O", "type": "oxidation of the sulfur atom with hydrogen peroxide", "delta_h_kj_per_mol": -218}
{"reaction": "C=C(C)C=CCO + BrBr → C=C(C)C(Br)C(Br)CO", "type": "addition of bromine to the C=C bond", "delta_h_kj_per_mol": -105}
{"reaction": "C=C(C)C=CCO + C=C → CC1=CC(CO)CCC1", "type": "Diels-Alder reaction with ethylene", "delta_h_kj_per_mol": -170}
{"reaction": "O=C(C=CCC(F)(F)F)CCO + ClCl → O=C(C=CCC(F)(F)F)C(Cl)CO + Cl", "type": "chlorination of a saturated carbon", "delta_h_kj_per_mol": -108}
{"reaction": "O=C(C=CCC(F)(F)F)CCO + [H][H] → O=C(CCO)CCCC(F)(F)F", "type": "hydrogenation of the C=C bond", "delta_h_kj_per_mol": -122}
{"reaction": "COC(=O)OC + ClCl → COC(=O)OCCl + Cl", "type": "chlorination of a saturated carbon", "delta_h_kj_per_mol": -118}
{"reaction": "COC(=O)OC + O → CO + COC(=O)O", "type": "hydrolysis of the C(=O)-O bond", "delta_h_kj_per_mol": 19}
{"reaction": "CC(C)NC([SiH3])C(=O)O + ClCl → CC(C)NC([SiH3])(Cl)C(=O)O + Cl", "type": "chlorination of a saturated carbon", "delta_h_kj_per_mol": -118}
{"reaction": "CC(C)NC([SiH3])C(=O)O → CC(C)NC[SiH3] + O=C=O", "type": "loss of carbon dioxide", "delta_h_kj_per_mol": -16}
{"reaction": "CC(C)CCCN=[N+]=[N-] + [H][H] → CC(C)CCCN + N#N", "type": "reduction of the azide with hydrogen", "delta_h_kj_per_mol": -316}
{"reaction": "CC(C)CCCN=[N+]=[N-] + C → CC + CCCCCN=[N+]=[N-]", "type": "exchange of groups with methane", "delta_h_kj_per_mol": 17}
{"reaction": "N#CC1CCSCC1 + OO → N#CC1CCS(=O)CC1 + O", "type": "oxidation of the sulfur atom with hydrogen peroxide", "delta_h_kj_per_mol": -224}
{"reaction": "N#CC1CCSCC1 + ClCl → N#CC1(Cl)CCSCC1 + Cl", "type": "chlorination of a saturated carbon", "delta_h_kj_per_mol": -114}
{"reaction": "C=C(C)CC(OC)(OC)c1ccc(F)cc1 + ClCl → C=C(C)C(Cl)C(OC)(OC)c1ccc(F)cc1 + Cl", "type": "chlorination of a saturated carbon", "delta_h_kj_per_mol": -113}
{"reaction": "C=C(C)CC(OC)(OC)c1ccc(F)cc1 + C=CC=C → COC(CC1(C)CC=CCC1)(OC)c1ccc(F)cc1", "type": "Diels-Alder reaction with 1,3-butadiene", "delta_h_kj_per_mol": -149}
{"reaction": "C=C(C#CC)C1CC1 + ClCl → C=C(C#CCCl)C1CC1 + Cl", "type": "chlorination of a saturated carbon", "delta_h_kj_per_mol": -101}
{"reaction": "C=C(C#CC)C1CC1 + Cl → CC#CC(C)(Cl)C1CC1", "type": "addition of hydrogen chloride to the C=C bond", "delta_h_kj_per_mol": -57}